Reaction thermochemistry, calculated (isolated molecules, 298.15 K, ±3 kJ/mol)

| reaction | heat of reaction (kJ/mol) | Gibbs energy of reaction (kJ/mol) |
| --- | --- | --- |
| COCCOC(C)=S + ClCl = CC(=S)OCCOCCl + Cl | -133.5 | -129.4 |
| COCCOC(C)=S + C = CCOC + COC(C)=S | 16.3 | 8.1 |
| COCOC(C)=S + C = CC + COCOC=S | 37.9 | 36.3 |
| COCOC(C)=S + ClCl = COC(Cl)OC(C)=S + Cl | -128.6 | -125.0 |
| COc1ccc(CC(=S)OCC(N)=O)cc1 + C = CC(N)=O + COC(=S)Cc1ccc(OC)cc1 | 21.3 | 3.7 |
| COc1ccc(CC(=S)OCC(N)=O)cc1 + O[N+](=O)[O-] = COc1ccc(CC(=S)OCC(N)=O)c([N+](=O)[O-])c1 + O | -121.8 | -111.9 |
| COc1ccc(CC(=S)OCCC#N)cc1 + C = CC(=S)OCCC#N + COc1ccc(C)cc1 | 16.9 | -1.8 |
| COc1ccc(CC(=S)OCCC#N)cc1 + ClCl = COc1ccc(CC(=S)OCCC#N)c(Cl)c1 + Cl | -121.7 | -118.2 |
| COc1ccc(COC(C)=S)cc1 + ClCl = COc1ccc(C(Cl)OC(C)=S)cc1 + Cl | -121.6 | -118.0 |
| COc1ccc(COC(C)=S)cc1 + ClCl = COc1ccc(COC(C)=S)cc1Cl + Cl | -105.5 | -103.0 |
| CP(C)CC(=S)OCC(=O)O = COC(=S)CP(C)C + O=C=O | -30.9 | -78.0 |
| CP(C)CC(=S)OCC(=O)O + CO = COC(=O)COC(=S)CP(C)C + O | -17.0 | -12.5 |